Tautomers (calculated, isolated molecules, 298.15 K, machine-learned potential, ±0.5 kcal/mol):

tautomer A: tautomer B | ΔH (A to B) (kcal/mol) | ΔG (A to B) (kcal/mol) | B at equilibrium (%)
NC(=O)C1C=C(O)N(Cl)CC1: NC(=O)C1CCN(Cl)C(=O)C1 | -17.9 | -17.7 | >99
N=C(O)C1C=C(O)N(Cl)CC1: NC(=O)C1CCN(Cl)C(=O)C1 | -29.5 | -29.8 | >99
NC(O)=C1C=C(O)N(Cl)CC1: NC(=O)C1CCN(Cl)C(=O)C1 | -35.4 | -35.1 | >99
N=C(O)C1CCN(Cl)C(=O)C1: NC(=O)C1CCN(Cl)C(=O)C1 | -11.5 | -11.8 | >99
CC1=CC=CC(=O)C1Cl: Cc1cccc(O)c1Cl | -22.7 | -21.9 | >99
CC1=C(Cl)C(=O)C=CC1: Cc1cccc(O)c1Cl | -18.5 | -17.4 | >99
C=C1C=CC=C(O)C1Cl: Cc1cccc(O)c1Cl | -32.2 | -31.8 | >99
C=C(O)Oc1cccc2ccc(S)cc12: CC(=O)Oc1cccc2ccc(S)cc12 | -24.1 | -24.3 | >99
CC(=O)Oc1cccc2c1CC(=S)C=C2: CC(=O)Oc1cccc2ccc(S)cc12 | -14.3 | -14.6 | >99
C=C(O)Oc1cccc2c1CC(=S)C=C2: CC(=O)Oc1cccc2ccc(S)cc12 | -40.1 | -41.0 | >99
CON=Cc1cn[nH]n1: CON=Cc1cnn[nH]1 | 1.9 | 2.0 | 3
CONC=C1C=NN=N1: CON=Cc1cnn[nH]1 | -26.2 | -25.5 | >99
CON=Cc1c[nH]nn1: CON=Cc1cnn[nH]1 | -0.3 | -0.3 | 62
CN(C)C1C=NC=CC1=S: CN(C)c1cnccc1S | -29.9 | -29.7 | >99
CN(C)c1c[nH]ccc1=S: CN(C)c1cnccc1S | -8.6 | -8.8 | >99
C=C(O)N1CCOC(N)C1: CC(=O)N1CCOC(N)C1 | -23.4 | -23.8 | >99